A molecule relaxed and distorted, calculated positions (Å). Atoms in the order of the SMILES, hydrogens last

O=C(O)/C=C(/O)CO

4.00 eV higher:
atom  x (Å)  y (Å)  z (Å)
O1    -0.30  1.89   -0.34
C2    -0.57  1.69   0.87
O3    -0.75  2.45   1.76
C4    -0.09  0.21   1.13
C5    0.23   -0.79  0.36
O6    0.61   -1.98  0.83
C7    0.35   -0.61  -1.07
O8    0.76   -1.79  -1.82
H9    -0.97  3.38   1.46
H10   -0.14  0.04   2.30
H11   0.74   -2.40  0.04
H12   -0.64  -0.29  -1.58
H13   1.23   0.19   -1.52
H14   -0.25  -2.27  -2.26

Relaxed:
atom  x (Å)  y (Å)  z (Å)
O1    -0.47  1.98   -0.41
C2    -0.45  1.60   0.74
O3    -0.79  2.42   1.76
C4    -0.10  0.27   1.21
C5    0.25   -0.70  0.34
O6    0.58   -1.91  0.80
C7    0.32   -0.55  -1.17
O8    0.64   -1.82  -1.74
H9    -1.00  3.26   1.36
H10   -0.11  0.07   2.27
H11   0.78   -2.45  0.01
H12   -0.61  -0.15  -1.55
H13   1.11   0.15   -1.42
H14   -0.14  -2.15  -2.20